Reaction thermochemistry, computed (gas phase, 298.15 K, ±3 kJ/mol):

| reaction | type | reaction enthalpy (kJ/mol) | Gibbs energy of reaction (kJ/mol) |
| --- | --- | --- | --- |
| CN(C)c1ccc(C(C)(C)C)o1 + chlorine, ClCl ⇌ CN(C)c1ccc(C(C)(C)CCl)o1 + hydrogen chloride, Cl | chlorination of a saturated carbon | -120.0 | -117.4 |
| CN(C)c1ccc(C(C)(C)C)o1 + methane, C ⇌ ethane, CC + CC(C)c1ccc(N(C)C)o1 | exchange of groups with methane | 21.5 | 15.7 |
| CN(C)c1ccc(C(C)(C)C)o1 + chlorine, ClCl ⇌ CN(C)c1oc(C(C)(C)C)cc1Cl + hydrogen chloride, Cl | chlorination of the aromatic ring | -104.7 | -103.1 |
| CN(C)c1ccc(C(C)(C)C)o1 + nitric acid, O[N+](=O)[O-] ⇌ CN(C)c1oc(C(C)(C)C)cc1[N+](=O)[O-] + water, O | nitration of the aromatic ring with nitric acid | -119.7 | -115.4 |
| CN(C)c1ccc(C(C)(C)C)o1 + nitric acid, O[N+](=O)[O-] ⇌ CN(C)c1cc([N+](=O)[O-])c(C(C)(C)C)o1 + water, O | nitration of the aromatic ring with nitric acid | -112.2 | -104.1 |
| CN(C)c1ccc(C(C)(C)C)o1 + chlorine, ClCl ⇌ CN(C)c1cc(Cl)c(C(C)(C)C)o1 + hydrogen chloride, Cl | chlorination of the aromatic ring | -107.0 | -104.2 |
| CN(C)c1ccc(C(C)(C)C)o1 + chlorine, ClCl ⇌ CN(CCl)c1ccc(C(C)(C)C)o1 + hydrogen chloride, Cl | chlorination of a saturated carbon | -138.6 | -135.0 |
| CSc1nccc(C=O)n1 + methylamine, CN ⇌ CN=Cc1ccnc(SC)n1 + water, O | imine formation with methylamine | -32.3 | -26.7 |
| CSc1nccc(C=O)n1 + chlorine, ClCl ⇌ CSc1nc(Cl)cc(C=O)n1 + hydrogen chloride, Cl | chlorination of the aromatic ring | -127.1 | -125.0 |
| CSc1nccc(C=O)n1 + hydrogen cyanide, C#N ⇌ CSc1nccc(C(O)C#N)n1 | addition of hydrogen cyanide to the carbonyl group | -55.1 | -7.7 |
| CSc1nccc(C=O)n1 + chlorine, ClCl ⇌ CSc1ncc(Cl)c(C=O)n1 + hydrogen chloride, Cl | chlorination of the aromatic ring | -98.1 | -96.6 |
| CSc1nccc(C=O)n1 + hydroxylamine, NO ⇌ CSc1nccc(C=NO)n1 + water, O | oxime formation | -62.2 | -56.2 |
| CSc1nccc(C=O)n1 + nitric acid, O[N+](=O)[O-] ⇌ CSc1nc(C=O)cc([N+](=O)[O-])n1 + water, O | nitration of the aromatic ring with nitric acid | -108.1 | -102.6 |
| CSc1nccc(C=O)n1 + nitric acid, O[N+](=O)[O-] ⇌ CSc1ncc([N+](=O)[O-])c(C=O)n1 + water, O | nitration of the aromatic ring with nitric acid | -80.5 | -75.3 |
| CSc1nccc(C=O)n1 + hydrogen peroxide, OO ⇌ CSc1nccc(C(=O)O)n1 + water, O | oxidation of the C(=O)-H group with hydrogen peroxide | -367.8 | -360.7 |
| CN=CCCOC + chlorine, ClCl ⇌ CN=CCC(Cl)OC + hydrogen chloride, Cl | chlorination of a saturated carbon | -142.6 | -140.1 |
| CN=CCCOC + methane, C ⇌ C=NC + CCCOC | exchange of groups with methane | 34.1 | 27.1 |
| CN=CCCOC + methane, C ⇌ CC=NC + CCOC | exchange of groups with methane | 9.5 | 1.4 |
| CN=CCCOC + chlorine, ClCl ⇌ COCCC=NCCl + hydrogen chloride, Cl | chlorination of a saturated carbon | -116.8 | -114.7 |
| CN=CCCOC + hydrogen, [H][H] ⇌ CNCCCOC | hydrogenation of the C=N bond | -79.1 | -42.0 |
| CC(C)(C)C(O)C(=O)OCF + chlorine, ClCl ⇌ CC(C)(C)C(O)C(=O)OC(F)Cl + hydrogen chloride, Cl | chlorination of a saturated carbon | -118.6 | -115.4 |
| CC(C)(C)C(O)C(=O)OCF ⇌ CC(C)(C)C(=O)C(=O)OCF + hydrogen, [H][H] | loss of hydrogen from the alcohol | 94.6 | 54.9 |
| CC(C)(C)C(O)C(=O)OCF + chlorine, ClCl ⇌ CC(C)(C)C(O)(Cl)C(=O)OCF + hydrogen chloride, Cl | chlorination of a saturated carbon | -125.7 | -121.8 |
| CC(C)(C)C(O)C(=O)OCF + methane, C ⇌ neopentane, CC(C)(C)C + O=C(CO)OCF | exchange of groups with methane | 20.6 | 14.3 |
| CC(C)(C)C(O)C(=O)OCF + water, O ⇌ CC(C)(C)C(O)C(=O)O + OCF | hydrolysis of the C(=O)-O bond | -0.2 | -5.7 |
| CSCC#CCCc1ccccc1 + hydrogen, [H][H] ⇌ CSCC=CCCc1ccccc1 | hydrogenation of the C#C bond to C=C | -167.5 | -129.6 |
| CSCC#CCCc1ccccc1 + chlorine, ClCl ⇌ CSC(Cl)C#CCCc1ccccc1 + hydrogen chloride, Cl | chlorination of a saturated carbon | -111.4 | -108.6 |
| CSCC#CCCc1ccccc1 + chlorine, ClCl ⇌ CSCC#CCCc1ccccc1Cl + hydrogen chloride, Cl | chlorination of the aromatic ring | -127.3 | -123.3 |
| CSCC#CCCc1ccccc1 + methane, C ⇌ CC#CCSC + ethylbenzene, CCc1ccccc1 | exchange of groups with methane | 19.1 | 1.7 |
| CSCC#CCCc1ccccc1 + nitric acid, O[N+](=O)[O-] ⇌ CSCC#CCCc1cccc([N+](=O)[O-])c1 + water, O | nitration of the aromatic ring with nitric acid | -131.8 | -123.0 |
| CSCC#CCCc1ccccc1 + nitric acid, O[N+](=O)[O-] ⇌ CSCC#CCCc1ccc([N+](=O)[O-])cc1 + water, O | nitration of the aromatic ring with nitric acid | -131.9 | -124.1 |
| CSCC#CCCc1ccccc1 + methane, C ⇌ CCC#CCSC + toluene, Cc1ccccc1 | exchange of groups with methane | 20.5 | 2.9 |
| CSCC#CCCc1ccccc1 + hydrogen peroxide, OO ⇌ CS(=O)CC#CCCc1ccccc1 + water, O | oxidation of the sulfur atom with hydrogen peroxide | -223.5 | -216.3 |
| N#Cc1cccc(C(=O)NCCl)c1 + nitric acid, O[N+](=O)[O-] ⇌ N#Cc1cccc(C(=O)NCCl)c1[N+](=O)[O-] + water, O | nitration of the aromatic ring with nitric acid | -83.5 | -76.8 |
| N#Cc1cccc(C(=O)NCCl)c1 + methane, C ⇌ Cc1cccc(C#N)c1 + O=CNCCl | exchange of groups with methane | 32.5 | 19.1 |
| N#Cc1cccc(C(=O)NCCl)c1 + water, O ⇌ NC(=O)c1cccc(C(=O)NCCl)c1 | addition of water to the C≡N bond | -80.7 | -32.5 |
| N#Cc1cccc(C(=O)NCCl)c1 + chlorine, ClCl ⇌ N#Cc1ccc(Cl)c(C(=O)NCCl)c1 + hydrogen chloride, Cl | chlorination of the aromatic ring | -104.5 | -102.5 |
| N#Cc1cccc(C(=O)NCCl)c1 + nitric acid, O[N+](=O)[O-] ⇌ N#Cc1ccc([N+](=O)[O-])c(C(=O)NCCl)c1 + water, O | nitration of the aromatic ring with nitric acid | -94.0 | -88.0 |
| N#Cc1cccc(C(=O)NCCl)c1 + chlorine, ClCl ⇌ N#Cc1cccc(C(=O)NCCl)c1Cl + hydrogen chloride, Cl | chlorination of the aromatic ring | -104.0 | -100.7 |
| N#Cc1cccc(C(=O)NCCl)c1 + water, O ⇌ N#Cc1cccc(C(=O)NCO)c1 + hydrogen chloride, Cl | exchange of chlorine for hydroxyl | 0.5 | 4.0 |
| N#Cc1cccc(C(=O)NCCl)c1 + chlorine, ClCl ⇌ N#Cc1cccc(C(=O)NC(Cl)Cl)c1 + hydrogen chloride, Cl | chlorination of a saturated carbon | -107.4 | -104.4 |